## Bond dissociation enthalpies (calculated, gas phase, 298.15 K, some bonds left out, ±2 kJ/mol)

### O=C(Oc1ccccc1)c1cc(Cl)cc2ccc(C=NO)cc12

bond,radicals formed,bond dissociation enthalpy (kJ/mol)
C-O,O=[C]c1cc(Cl)cc2ccc(C=NO)cc12 + [O]c1ccccc1,314.2
C-O,[O]C(=O)c1cc(Cl)cc2ccc(C=NO)cc12 + [c]1ccccc1,418.7
C-Cl,O=C(Oc1ccccc1)c1c[c]cc2ccc(C=NO)cc12 + [Cl],405.2
C-C,O=C(Oc1ccccc1)c1cc(Cl)cc2cc[c]cc12 + [CH]=NO,473.0
N-O,[N]=Cc1ccc2cc(Cl)cc(C(=O)Oc3ccccc3)c2c1 + [OH],263.9
C-H,O=C(Oc1[c]cccc1)c1cc(Cl)cc2ccc(C=NO)cc12 + [H],479.8
C-H,O=C(Oc1c[c]ccc1)c1cc(Cl)cc2ccc(C=NO)cc12 + [H],472.7
C-H,O=C(Oc1cc[c]cc1)c1cc(Cl)cc2ccc(C=NO)cc12 + [H],474.5
C-H,O=C(Oc1ccccc1)c1[c]c(Cl)cc2ccc(C=NO)cc12 + [H],479.6
C-H,O=C(Oc1ccccc1)c1cc(Cl)[c]c2ccc(C=NO)cc12 + [H],480.6
C-H,O=C(Oc1ccccc1)c1cc(Cl)cc2[c]cc(C=NO)cc12 + [H],474.1
C-H,O=C(Oc1ccccc1)c1cc(Cl)cc2c[c]c(C=NO)cc12 + [H],477.9
C-H,O=C(Oc1ccccc1)c1cc(Cl)cc2ccc([C]=NO)cc12 + [H],444.1
O-H,[O]N=Cc1ccc2cc(Cl)cc(C(=O)Oc3ccccc3)c2c1 + [H],349.9
C-H,O=C(Oc1ccccc1)c1cc(Cl)cc2ccc(C=NO)[c]c12 + [H],471.9

### O=C(CBr)c1cccc(Cl)c1

bond,radicals formed,bond dissociation enthalpy (kJ/mol)
C-C,O=[C]c1cccc(Cl)c1 + [CH2]Br,340.9
C-Br,[CH2]C(=O)c1cccc(Cl)c1 + [Br],260.6
C-C,O=[C]CBr + Clc1c[c]ccc1,404.3
C-Cl,O=C(CBr)c1c[c]ccc1 + [Cl],403.6
C-H,O=C([CH]Br)c1cccc(Cl)c1 + [H],383.9
C-H,O=C(CBr)c1[c]ccc(Cl)c1 + [H],471.7
C-H,O=C(CBr)c1c[c]cc(Cl)c1 + [H],473.3
C-H,O=C(CBr)c1cc[c]c(Cl)c1 + [H],479.8
C-H,O=C(CBr)c1[c]c(Cl)ccc1 + [H],475.5

### NS(=O)(=O)C1CCCCC1N=Cc1cnsc1

bond,radicals formed,bond dissociation enthalpy (kJ/mol)
N-S,[NH2] + O=[S](=O)C1CCCCC1N=Cc1cnsc1,319.4
C-S,N[S](=O)=O + [CH]1CCCCC1N=Cc1cnsc1,320.0
C-N,NS(=O)(=O)C1[CH]CCCC1 + [N]=Cc1cnsc1,333.2
C-C,[CH]=NC1CCCCC1S(N)(=O)=O + [c]1cnsc1,464.2
N-H,[NH]S(=O)(=O)C1CCCCC1N=Cc1cnsc1 + [H],449.7
C-H,NS(=O)(=O)[C]1CCCCC1N=Cc1cnsc1 + [H],410.7
C-H,NS(=O)(=O)C1[CH]CCCC1N=Cc1cnsc1 + [H],416.9
C-H,NS(=O)(=O)C1C[CH]CCC1N=Cc1cnsc1 + [H],416.4
C-H,NS(=O)(=O)C1CC[CH]CC1N=Cc1cnsc1 + [H],417.0
C-H,NS(=O)(=O)C1CCC[CH]C1N=Cc1cnsc1 + [H],418.0
C-H,NS(=O)(=O)C1CCCC[C]1N=Cc1cnsc1 + [H],354.3
C-H,NS(=O)(=O)C1CCCCC1N=[C]c1cnsc1 + [H],415.6
C-H,NS(=O)(=O)C1CCCCC1N=Cc1[c]nsc1 + [H],466.5
C-H,NS(=O)(=O)C1CCCCC1N=Cc1[c]snc1 + [H],492.7

### CCCC(OC)(OC)c1ccncc1

bond,radicals formed,bond dissociation enthalpy (kJ/mol)
C-C,[CH3] + [CH2]CC(OC)(OC)c1ccncc1,374.9
C-C,[CH2]C + [CH2]C(OC)(OC)c1ccncc1,379.1
C-C,[CH2]CC + CO[C](OC)c1ccncc1,332.4
C-O,CCC[C](OC)c1ccncc1 + C[O],332.9
C-O,CCCC([O])(OC)c1ccncc1 + [CH3],353.0
C-C,CCC[C](OC)OC + [c]1ccncc1,421.2
C-H,[CH2]CCC(OC)(OC)c1ccncc1 + [H],424.7
C-H,C[CH]CC(OC)(OC)c1ccncc1 + [H],413.3
C-H,CC[CH]C(OC)(OC)c1ccncc1 + [H],416.5
C-H,[CH2]OC(CCC)(OC)c1ccncc1 + [H],408.9
C-H,CCCC(OC)(OC)c1[c]cncc1 + [H],475.2
C-H,CCCC(OC)(OC)c1c[c]ncc1 + [H],448.7

### CN(CS)C(=O)CC(N)=O

bond,radicals formed,bond dissociation enthalpy (kJ/mol)
C-N,[CH3] + NC(=O)CC(=O)[N]CS,381.0
C-N,C[N]C(=O)CC(N)=O + [CH2]S,359.6
C-S,[CH2]N(C)C(=O)CC(N)=O + [SH],286.1
C-N,C[N]CS + NC(=O)C[C]=O,393.2
C-C,CN([C]=O)CS + [CH2]C(N)=O,355.3
C-C,[CH2]C(=O)N(C)CS + N[C]=O,357.8
C-N,CN(CS)C(=O)C[C]=O + [NH2],427.0
C-H,[CH2]N(CS)C(=O)CC(N)=O + [H],394.0
C-H,CN([CH]S)C(=O)CC(N)=O + [H],387.3
S-H,CN(C[S])C(=O)CC(N)=O + [H],369.5
C-H,CN(CS)C(=O)[CH]C(N)=O + [H],389.8
N-H,CN(CS)C(=O)CC([NH])=O + [H],479.7

### C=CCOC=C[Si](C)(C)C

bond,radicals formed,bond dissociation enthalpy (kJ/mol)
C-C,[CH]=C + [CH2]OC=C[Si](C)(C)C,412.1
C-O,[CH2]C=C + C[Si](C)(C)C=C[O],209.6
C-O,C=CC[O] + [CH]=C[Si](C)(C)C,418.5
C-Si,[CH]=COCC=C + C[Si](C)C,441.6
C-Si,C=CCOC=C[Si](C)C + [CH3],386.5
C-H,[CH]=CCOC=C[Si](C)(C)C + [H],466.2
C-H,C=[C]COC=C[Si](C)(C)C + [H],459.7
C-H,C=C[CH]OC=C[Si](C)(C)C + [H],345.9
C-H,C=CCO[C]=C[Si](C)(C)C + [H],449.8
C-H,C=CCOC=[C][Si](C)(C)C + [H],439.1
C-H,[CH2][Si](C)(C)C=COCC=C + [H],425.8